Proton affinities (computed, gas phase, 298.15 K, from a machine-learned potential, ±2 kJ/mol)

CC(C)(C)c1cc(CO)on1

ion formed: atom; proton affinity (kJ/mol)
- CC(C)(C)c1cc(CO)o[nH+]1: N; 907.1
- CC(C)(C)c1cc(C[OH2+])on1: O; 769.6

CC(C)(C)c1cc(Cl)no1

- CC(C)(C)c1cc(Cl)[nH+]o1: N; 865.6

CC(C)(C)c1cc(F)no1

- CC(C)(C)c1cc(F)[nH+]o1: N; 852.5

CC(C)(C)c1cc(O)on1

- CC(C)(C)c1cc(O)o[nH+]1: N; 902.0
- CC(C)(C)c1cc([OH2+])on1: O; 673.7